## Vibrations of C(=N\OC[C@H]1CCCCc2nn[nH]c21)/c1nncs1, C11H14N6OS (computed, isolated molecules, harmonic)

Harmonic vibrations (cm^-1): 17, 24, 37, 59, 102, 108, 155, 168, 174, 222, 236, 250, 303, 313, 346, 351, 370, 402, 463, 494, 533, 550, 561, 615, 634, 656, 666, 695, 724, 746, 772, 802, 824, 831, 848, 895, 915, 938, 949, 972, 990, 1017, 1025, 1048, 1065, 1074, 1102, 1110, 1120, 1129, 1163, 1189, 1236, 1239, 1245, 1260, 1273, 1286, 1295, 1316, 1326, 1334, 1373, 1386, 1390, 1392, 1403, 1406, 1422, 1434, 1484, 1485, 1490, 1492, 1496, 1500, 1531, 1631, 1654, 3014, 3016, 3020, 3021, 3030, 3060, 3066, 3070, 3079, 3100, 3121, 3170, 3247, 3552
Zero-point energy: 163.1 kcal/mol
Entropy at 298.15 K (vibrations below 60 cm^-1 counted as 60): 543.5 J/(mol K)
Rotational constants (GHz): 0.841, 0.163, 0.143